Calculated positions (Å), relaxed molecules. Atoms in the order of the SMILES, hydrogens last

C1: at (1.19, 2.26, -0.97)
O2: at (1.13, 1.84, 0.39)
C3: at (1.06, 0.51, 0.60)
C4: at (0.94, 0.19, 2.05)
P5: at (-0.76, 0.43, 2.80)
C6: at (-0.84, 2.27, 2.85)
C7: at (-1.85, 0.14, 1.35)
N8: at (1.07, -0.29, -0.39)
C9: at (0.98, -1.72, -0.14)
C10: at (0.66, -2.42, -1.44)
C11: at (-0.70, -1.97, -1.94)
C12: at (-0.75, -1.28, -3.27)
O13: at (-1.69, -2.14, -1.26)
H14: at (1.24, 3.34, -0.94)
H15: at (0.31, 1.93, -1.51)
H16: at (2.07, 1.85, -1.45)
H17: at (1.23, -0.84, 2.23)
H18: at (1.61, 0.83, 2.62)
H19: at (-1.83, 2.55, 3.20)
H20: at (-0.11, 2.64, 3.57)
H21: at (-0.65, 2.72, 1.88)
H22: at (-1.84, -0.91, 1.06)
H23: at (-2.87, 0.40, 1.65)
H24: at (-1.57, 0.75, 0.49)
H25: at (1.94, -2.09, 0.25)
H26: at (0.20, -1.96, 0.59)
H27: at (1.43, -2.21, -2.18)
H28: at (0.61, -3.50, -1.28)
H29: at (-0.12, -0.39, -3.22)
H30: at (-1.77, -1.01, -3.53)
H31: at (-0.32, -1.92, -4.04)

Bonds of each atom but hydrogen, with their lengths:
C1: O2 1.42, H14 1.08, H15 1.08, H16 1.08
O2: C1 1.42, C3 1.35
C3: O2 1.35, C4 1.49, N8 1.27
C4: C3 1.49, P5 1.87, H17 1.09, H18 1.09
P5: C4 1.87, C6 1.84, C7 1.84
C6: P5 1.84, H19 1.09, H20 1.09, H21 1.09
C7: P5 1.84, H22 1.09, H23 1.09, H24 1.09
N8: C3 1.27, C9 1.45
C9: N8 1.45, C10 1.51, H25 1.10, H26 1.09
C10: C9 1.51, C11 1.52, H27 1.09, H28 1.09
C11: C10 1.52, C12 1.50, O13 1.21
C12: C11 1.50, H29 1.09, H30 1.09, H31 1.09
O13: C11 1.21

Double bonds: C3=N8, C11=O13

SMILES: CO/C(CP(C)C)=N/CCC(C)=O

N1: at (4.52, -1.49, -0.45)
C2: at (3.20, -1.30, -0.08)
C3: at (2.32, -2.40, -0.01)
C4: at (1.02, -2.22, 0.40)
C5: at (0.55, -0.95, 0.77)
C6: at (-0.86, -0.82, 1.19)
O7: at (-1.65, -1.75, 1.14)
C8: at (-1.34, 0.54, 1.68)
C9: at (-1.60, 1.48, 0.51)
O10: at (-0.96, 2.50, 0.35)
C11: at (-2.66, 1.06, -0.44)
C12: at (-3.43, 2.16, -1.13)
C13: at (-2.43, 1.38, -1.90)
C14: at (1.42, 0.13, 0.70)
C15: at (2.73, -0.04, 0.27)
H16: at (4.71, -2.31, -1.00)
H17: at (4.99, -0.67, -0.80)
H18: at (2.68, -3.38, -0.28)
H19: at (0.34, -3.06, 0.46)
H20: at (-2.28, 0.37, 2.20)
H21: at (-0.62, 1.02, 2.34)
H22: at (-3.18, 0.14, -0.20)
H23: at (-4.48, 1.98, -1.31)
H24: at (-3.16, 3.16, -0.84)
H25: at (-2.78, 0.65, -2.61)
H26: at (-1.49, 1.86, -2.12)
H27: at (1.08, 1.13, 0.95)
H28: at (3.39, 0.82, 0.22)

Bonds of each atom but hydrogen, with their lengths:
N1: C2 1.38, H16 1.01, H17 1.01
C2: N1 1.38, C3 1.41, C15 1.39
C3: C2 1.41, C4 1.37, H18 1.08
C4: C3 1.37, C5 1.40, H19 1.08
C5: C4 1.40, C6 1.48, C14 1.39
C6: C5 1.48, O7 1.22, C8 1.52
O7: C6 1.22
C8: C6 1.52, C9 1.52, H20 1.09, H21 1.09
C9: C8 1.52, O10 1.21, C11 1.48
O10: C9 1.21
C11: C9 1.48, C12 1.51, C13 1.51, H22 1.08
C12: C11 1.51, C13 1.48, H23 1.08, H24 1.08
C13: C11 1.51, C12 1.48, H25 1.08, H26 1.08
C14: C5 1.39, C15 1.39, H27 1.09
C15: C2 1.39, C14 1.39, H28 1.09

Double bonds: C6=O7, C9=O10
Aromatic bonds: C2:C3, C2:C15, C3:C4, C4:C5, C5:C14, C14:C15

SMILES: Nc1ccc(C(=O)CC(=O)C2CC2)cc1

N1: at (0.21, 2.19, -0.05)
C2: at (0.27, 0.94, -0.61)
O3: at (0.26, 0.76, -1.81)
C4: at (0.37, -0.17, 0.39)
C5: at (0.49, -1.57, -0.15)
C6: at (-0.78, -1.14, 0.50)
Cl7: at (-2.23, -0.91, -0.44)
H8: at (-0.02, 2.95, -0.67)
H9: at (-0.02, 2.29, 0.92)
H10: at (0.87, 0.08, 1.32)
H11: at (1.11, -2.28, 0.36)
H12: at (0.48, -1.62, -1.23)
H13: at (-1.00, -1.51, 1.49)

Bonds of each atom but hydrogen, with their lengths:
N1: C2 1.37, H8 1.01, H9 1.00
C2: N1 1.37, O3 1.21, C4 1.50
O3: C2 1.21
C4: C2 1.50, C5 1.51, C6 1.51, H10 1.09
C5: C4 1.51, C6 1.49, H11 1.07, H12 1.08
C6: C4 1.51, C5 1.49, Cl7 1.74, H13 1.08
Cl7: C6 1.74

Double bond: C2=O3

SMILES: NC(=O)[C@@H]1C[C@@H]1Cl

C1: at (3.12, 0.12, 1.72)
C2: at (1.79, 0.24, 1.63)
C3: at (1.08, -0.02, 0.39)
C4: at (-0.25, 0.06, 0.19)
C5: at (-1.19, 0.43, 1.29)
O6: at (-0.96, 1.25, 2.15)
S7: at (-2.70, -0.52, 1.25)
N8: at (-0.90, -0.36, -0.98)
C9: at (-0.11, -1.13, -1.92)
C10: at (-1.66, 0.69, -1.66)
H11: at (3.71, -0.16, 0.86)
H12: at (3.64, 0.32, 2.65)
H13: at (1.21, 0.54, 2.50)
H14: at (1.70, -0.34, -0.43)
H15: at (-3.14, 0.05, 2.38)
H16: at (0.35, -1.97, -1.40)
H17: at (0.67, -0.53, -2.41)
H18: at (-0.78, -1.52, -2.69)
H19: at (-2.25, 1.25, -0.94)
H20: at (-2.33, 0.24, -2.38)
H21: at (-0.99, 1.39, -2.18)

Bonds of each atom but hydrogen, with their lengths:
C1: C2 1.34, H11 1.08, H12 1.08
C2: C1 1.34, C3 1.45, H13 1.09
C3: C2 1.45, C4 1.35, H14 1.08
C4: C3 1.35, C5 1.49, N8 1.40
C5: C4 1.49, O6 1.21, S7 1.78
O6: C5 1.21
S7: C5 1.78, H15 1.34
N8: C4 1.40, C9 1.45, C10 1.46
C9: N8 1.45, H16 1.09, H17 1.10, H18 1.09
C10: N8 1.46, H19 1.09, H20 1.08, H21 1.10

Double bonds: C1=C2, C3=C4, C5=O6

SMILES: C=C/C=C(\C(=O)S)N(C)C